Computed reaction energies (isolated molecules, 298.15 K, ±2 kJ/mol)

reaction: type | reaction enthalpy (kJ/mol)
CCC(C)C + C = CC + CCCC: exchange of groups with methane | 16
CCC1CCC1 + [H][H] = CCC(C)CC: opening of the four-membered ring with hydrogen | -144
CCCC(C)=O + O = CCCC(C)(O)O: hydration of the carbonyl group | -20
CCCC(F)(F)F + ClCl = CCC(Cl)C(F)(F)F + Cl: chlorination of a saturated carbon | -107
CCCC1CCC1 + [H][H] = CCCC(C)CC: opening of the four-membered ring with hydrogen | -143
CCCC=O + NO = CCCC=NO + O: oxime formation | -53
CCCCC#N + C = CC#N + CCCC: exchange of groups with methane | 10
CCCCC(=O)O + CO = CCCCC(=O)OC + O: esterification with methanol | -20
CCCCC(C)(C)C + ClCl = CCCC(Cl)C(C)(C)C + Cl: chlorination of a saturated carbon | -130
CCCCC(C)=O + C = CC + CCCC(C)=O: exchange of groups with methane | 12
CCCCCC(=O)O + CO = CCCCCC(=O)OC + O: esterification with methanol | -20
CCCCCCl + ClCl = ClCCCCCCl + Cl: chlorination of a saturated carbon | -119